**Computed conformers (isolated molecules, atoms numbered as in the SMILES, hydrogens last, from a machine-learned potential, ±0.1 kcal/mol)**

C[C@@H](Cc1cncnn1)S(=O)(=O)Nc1ccc2nonc2c1

conformer: shape, ΔE (kcal/mol)
1: C1-C2-C3-C4 -157°; C2-C3-C4-C5 80°; C1-C2-S10-O11 59°; C2-S10-N13-C14 -64°; S10-N13-C14-C15 164°, 0.00
2: C1-C2-C3-C4 176°; C2-C3-C4-C5 79°; C1-C2-S10-O11 33°; C2-S10-N13-C14 69°; S10-N13-C14-C15 -140°; hydrogen bond N13-H···N9 2.10 Å, 0.28
3: C1-C2-C3-C4 -157°; C2-C3-C4-C5 -158°; C1-C2-S10-O11 67°; C2-S10-N13-C14 82°; S10-N13-C14-C15 -161°, 0.32
4: C1-C2-C3-C4 -162°; C2-C3-C4-C5 -125°; C1-C2-S10-O11 -75°; C2-S10-N13-C14 -64°; S10-N13-C14-C15 168°, 1.02
5: C1-C2-C3-C4 -164°; C2-C3-C4-C5 -140°; C1-C2-S10-O11 -170°; C2-S10-N13-C14 95°; S10-N13-C14-C15 -39°, 1.88

CC(C)(CC(F)(F)F)c1cc(S(N)(=O)=O)nnn1

1: C1-C2-C4-C5 -54°; C2-C4-C5-F6 -168°; C1-C2-C9-C10 -5°; C10-C11-S12-N13 145°; C11-S12-N13-H28 -71°, 0.00
2: C1-C2-C4-C5 -54°; C2-C4-C5-F6 -48°; C1-C2-C9-C10 -4°; C10-C11-S12-N13 127°; C11-S12-N13-H28 102°, 1.40
3: C1-C2-C4-C5 54°; C2-C4-C5-F6 167°; C1-C2-C9-C10 7°; C10-C11-S12-N13 129°; C11-S12-N13-H28 -124°, 1.69
4: C1-C2-C4-C5 65°; C2-C4-C5-F6 -58°; C1-C2-C9-C10 -120°; C10-C11-S12-N13 128°; C11-S12-N13-H28 100°, 3.27

O/N=C/[C@@H]1CC[C@H](F)CN1

1: H11-O1-N2-C3 180°; N2-C3-C4-C5 -121°; C3 on C4 equatorial; F8 on C7 axial, 0.00
2: H11-O1-N2-C3 -178°; N2-C3-C4-C5 -11°; C3 on C4 equatorial; F8 on C7 axial, 1.97
3: H11-O1-N2-C3 180°; N2-C3-C4-C5 127°, 4.13
4: H11-O1-N2-C3 -180°; N2-C3-C4-C5 -121°, 4.42

O/N=C\[C@@H]1CC[C@@H](F)CN1

1: H11-O1-N2-C3 -178°; N2-C3-C4-C5 -83°; C3 on C4 equatorial; F8 on C7 equatorial, 0.00
2: H11-O1-N2-C3 -177°; N2-C3-C4-C5 -76°; C3 on C4 equatorial; F8 on C7 equatorial, 1.25
3: H11-O1-N2-C3 179°; N2-C3-C4-C5 70°; C3 on C4 equatorial; F8 on C7 equatorial; hydrogen bond N10-H···O1 2.16 Å, 2.21
4: H11-O1-N2-C3 14°; N2-C3-C4-C5 77°; C3 on C4 equatorial; F8 on C7 equatorial; hydrogen bond O1-H···N10 1.84 Å, 2.58
5: H11-O1-N2-C3 -19°; N2-C3-C4-C5 175°; C3 on C4 equatorial; F8 on C7 equatorial; hydrogen bond O1-H···N10 1.85 Å, 2.89

Cc1c(C=O)nnc2cncc(S(=O)(=O)[C@@H](CN)CO)c12

1: C2-C3-C4-O5 7°; C11-C12-S13-O14 8°; C12-S13-C16-C17 165°; S13-C16-C17-N18 172°; C16-C17-N18-H31 -64°; hydrogen bond O20-H···O14 2.07 Å, 0.00
2: C2-C3-C4-O5 6°; C11-C12-S13-O14 135°; C12-S13-C16-C17 68°; S13-C16-C17-N18 -170°; C16-C17-N18-H31 -165°; hydrogen bond O20-H···O15 2.10 Å, 1.00
3: C2-C3-C4-O5 10°; C11-C12-S13-O14 35°; C12-S13-C16-C17 179°; S13-C16-C17-N18 75°; C16-C17-N18-H31 -71°; hydrogen bond O20-H···N18 1.89 Å, 1.26
4: C2-C3-C4-O5 7°; C11-C12-S13-O14 -145°; C12-S13-C16-C17 -48°; S13-C16-C17-N18 -163°; C16-C17-N18-H31 -167°; hydrogen bond O20-H···O14 2.03 Å, 2.87
5: C2-C3-C4-O5 -7°; C11-C12-S13-O14 -144°; C12-S13-C16-C17 172°; S13-C16-C17-N18 74°; C16-C17-N18-H31 -56°, 3.11

COC(=O)N1CCO[C@@H](S)C1

1: C1-O2-C3-O4 0°; O2-C3-N5-C6 168°; O8-C9-S10-H20 91°, 0.00
2: C1-O2-C3-O4 -1°; O2-C3-N5-C6 -170°; O8-C9-S10-H20 -58°, 0.09
3: C1-O2-C3-O4 0°; O2-C3-N5-C6 -170°; O8-C9-S10-H20 68°, 0.68
4: C1-O2-C3-O4 -1°; O2-C3-N5-C6 14°; O8-C9-S10-H20 70°, 0.84
5: C1-O2-C3-O4 1°; O2-C3-N5-C6 -17°; O8-C9-S10-H20 68°, 1.03